## Calculated reaction energies (gas phase, 298.15 K, ±4 kJ/mol)

reaction: type; heat of reaction (kJ/mol); Gibbs energy of reaction (kJ/mol)
COCN1CCCC2CC(CCO)CC21 + chlorine, ClCl -> COCN1CCCC2C(Cl)C(CCO)CC21 + hydrogen chloride, Cl: chlorination of a saturated carbon; -132.4; -129.6
COCN1CCCC2CC(CCO)CC21 + methane, C -> ethanol, CCO + COCN1CCCC2CC(C)CC21: exchange of groups with methane; 10.7; 0.9
COCN1CCCC2CC(CCO)CC21 + chlorine, ClCl -> COCN1CCCC2CC(C(Cl)CO)CC21 + hydrogen chloride, Cl: chlorination of a saturated carbon; -140.0; -134.6
COCN1CCCC2CC(CCO)CC21 -> C=CC1CC2CCCN(COC)C2C1 + water, O: loss of water; 38.5; -8.6
COCN1CCCC2CC(CCO)CC21 + methane, C -> CCC1CC2CCCN(COC)C2C1 + methanol, CO: exchange of groups with methane; 22.4; 14.0
COCN1CCCC2CC(CCO)CC21 -> COCN1CCCC2CC(CC=O)CC21 + hydrogen, [H][H]: loss of hydrogen from the alcohol; 71.5; 35.2